Computed reaction enthalpies from bond strengths (isolated molecules, 298.15 K, bond dissociation enthalpies in kJ/mol, machine-learned potential, ±2 kJ/mol)

CC(C)c1cocc1C(F)(F)F + O -> CC(C)O + FC(F)(F)c1ccoc1: ΔH 50.7 kJ/mol
  broken: C-C in CC(C)c1cocc1C(F)(F)F 456.5, O-H in O 496.4
  formed: C-O in CC(C)O 398.9, C-H in FC(F)(F)c1ccoc1 503.3